**Computed bond lengths and angles (isolated molecules, atoms numbered as in the SMILES, hydrogens last)**

**N#CC[C@](O)(C#N)c1ccc([N+](=O)[O-])cc1**

{"bond": "N1#C2", "length_angstrom": 1.155}
{"bond": "C2-C3", "length_angstrom": 1.461}
{"bond": "C3-C4", "length_angstrom": 1.541}
{"bond": "C4-O5", "length_angstrom": 1.408}
{"bond": "C4-C6", "length_angstrom": 1.483}
{"bond": "C6#N7", "length_angstrom": 1.156}
{"bond": "C4-C8", "length_angstrom": 1.523}
{"bond": "C8:C9", "length_angstrom": 1.394}
{"bond": "C9:C10", "length_angstrom": 1.388}
{"bond": "C10:C11", "length_angstrom": 1.385}
{"bond": "C11-N12", "length_angstrom": 1.471}
{"bond": "N12=O13", "length_angstrom": 1.221}
{"bond": "N12-O14", "length_angstrom": 1.221}
{"bond": "C11:C15", "length_angstrom": 1.385}
{"bond": "C15:C16", "length_angstrom": 1.388}
{"bond": "C16:C8", "length_angstrom": 1.395}

{"angle": "N1-C2-C3", "value_degrees": 179.3}
{"angle": "C2-C3-C4", "value_degrees": 111.4}
{"angle": "C3-C4-O5", "value_degrees": 105.4}
{"angle": "C3-C4-C6", "value_degrees": 107.0}
{"angle": "C3-C4-C8", "value_degrees": 111.6}
{"angle": "O5-C4-C6", "value_degrees": 109.9}
{"angle": "O5-C4-C8", "value_degrees": 112.6}
{"angle": "C6-C4-C8", "value_degrees": 110.1}
{"angle": "C4-C6-N7", "value_degrees": 179.8}
{"angle": "C4-C8-C9", "value_degrees": 121.0}
{"angle": "C4-C8-C16", "value_degrees": 118.8}
{"angle": "C9-C8-C16", "value_degrees": 120.1}
{"angle": "C8-C9-C10", "value_degrees": 120.3}
{"angle": "C9-C10-C11", "value_degrees": 118.4}

**N#CC[C@](O)(C#N)c1ccco1**

{"bond": "N1#C2", "length_angstrom": 1.156}
{"bond": "C2-C3", "length_angstrom": 1.460}
{"bond": "C3-C4", "length_angstrom": 1.546}
{"bond": "C4-O5", "length_angstrom": 1.405}
{"bond": "C4-C6", "length_angstrom": 1.478}
{"bond": "C6#N7", "length_angstrom": 1.155}
{"bond": "C4-C8", "length_angstrom": 1.500}
{"bond": "C8:C9", "length_angstrom": 1.354}
{"bond": "C9:C10", "length_angstrom": 1.433}
{"bond": "C10:C11", "length_angstrom": 1.353}
{"bond": "C11:O12", "length_angstrom": 1.362}
{"bond": "O12:C8", "length_angstrom": 1.358}

{"angle": "N1-C2-C3", "value_degrees": 175.8}
{"angle": "C2-C3-C4", "value_degrees": 109.1}
{"angle": "C3-C4-O5", "value_degrees": 111.4}
{"angle": "C3-C4-C6", "value_degrees": 107.2}
{"angle": "C3-C4-C8", "value_degrees": 111.1}
{"angle": "O5-C4-C6", "value_degrees": 106.4}
{"angle": "O5-C4-C8", "value_degrees": 110.5}
{"angle": "C6-C4-C8", "value_degrees": 110.2}
{"angle": "C4-C6-N7", "value_degrees": 177.0}
{"angle": "C4-C8-C9", "value_degrees": 132.2}
{"angle": "C4-C8-O12", "value_degrees": 116.8}
{"angle": "C9-C8-O12", "value_degrees": 111.1}
{"angle": "C8-C9-C10", "value_degrees": 105.7}
{"angle": "C9-C10-C11", "value_degrees": 106.3}

**N#CC[C@](O)(Cl)C#N**

{"bond": "N1#C2", "length_angstrom": 1.155}
{"bond": "C2-C3", "length_angstrom": 1.459}
{"bond": "C3-C4", "length_angstrom": 1.527}
{"bond": "C4-O5", "length_angstrom": 1.381}
{"bond": "C4-Cl6", "length_angstrom": 1.796}
{"bond": "C4-C7", "length_angstrom": 1.476}
{"bond": "C7#N8", "length_angstrom": 1.156}

{"angle": "N1-C2-C3", "value_degrees": 179.5}
{"angle": "C2-C3-C4", "value_degrees": 113.1}
{"angle": "C3-C4-O5", "value_degrees": 105.7}
{"angle": "C3-C4-Cl6", "value_degrees": 109.8}
{"angle": "C3-C4-C7", "value_degrees": 111.9}
{"angle": "O5-C4-Cl6", "value_degrees": 111.2}
{"angle": "O5-C4-C7", "value_degrees": 111.5}
{"angle": "Cl6-C4-C7", "value_degrees": 106.9}
{"angle": "C4-C7-N8", "value_degrees": 177.3}

**N#CCC[C@](O)(C#N)C(F)F**

{"bond": "N1#C2", "length_angstrom": 1.156}
{"bond": "C2-C3", "length_angstrom": 1.461}
{"bond": "C3-C4", "length_angstrom": 1.528}
{"bond": "C4-C5", "length_angstrom": 1.523}
{"bond": "C5-O6", "length_angstrom": 1.407}
{"bond": "C5-C7", "length_angstrom": 1.481}
{"bond": "C7#N8", "length_angstrom": 1.156}
{"bond": "C5-C9", "length_angstrom": 1.529}
{"bond": "C9-F10", "length_angstrom": 1.347}
{"bond": "C9-F11", "length_angstrom": 1.355}

{"angle": "N1-C2-C3", "value_degrees": 178.3}
{"angle": "C2-C3-C4", "value_degrees": 110.5}
{"angle": "C3-C4-C5", "value_degrees": 111.7}
{"angle": "C4-C5-O6", "value_degrees": 107.5}
{"angle": "C4-C5-C7", "value_degrees": 110.5}
{"angle": "C4-C5-C9", "value_degrees": 110.0}
{"angle": "O6-C5-C7", "value_degrees": 110.9}
{"angle": "O6-C5-C9", "value_degrees": 108.7}
{"angle": "C7-C5-C9", "value_degrees": 109.1}
{"angle": "C5-C7-N8", "value_degrees": 178.0}
{"angle": "C5-C9-F10", "value_degrees": 110.5}
{"angle": "C5-C9-F11", "value_degrees": 108.8}
{"angle": "F10-C9-F11", "value_degrees": 108.0}

**N#CCC[C@](O)(C#N)CF**

{"bond": "N1#C2", "length_angstrom": 1.156}
{"bond": "C2-C3", "length_angstrom": 1.461}
{"bond": "C3-C4", "length_angstrom": 1.528}
{"bond": "C4-C5", "length_angstrom": 1.524}
{"bond": "C5-O6", "length_angstrom": 1.408}
{"bond": "C5-C7", "length_angstrom": 1.484}
{"bond": "C7#N8", "length_angstrom": 1.156}
{"bond": "C5-C9", "length_angstrom": 1.521}
{"bond": "C9-F10", "length_angstrom": 1.382}

{"angle": "N1-C2-C3", "value_degrees": 178.3}
{"angle": "C2-C3-C4", "value_degrees": 110.8}
{"angle": "C3-C4-C5", "value_degrees": 111.8}
{"angle": "C4-C5-O6", "value_degrees": 107.5}
{"angle": "C4-C5-C7", "value_degrees": 109.8}
{"angle": "C4-C5-C9", "value_degrees": 110.0}
{"angle": "O6-C5-C7", "value_degrees": 110.2}
{"angle": "O6-C5-C9", "value_degrees": 110.2}
{"angle": "C7-C5-C9", "value_degrees": 109.1}
{"angle": "C5-C7-N8", "value_degrees": 178.8}
{"angle": "C5-C9-F10", "value_degrees": 108.3}